Calculated bond dissociation enthalpies (isolated molecules, 298.15 K, some bonds left out, ±0.02 eV)

CC(CCN)C[N+](=O)[O-]

{"bond": "C-H", "radicals_formed": "[CH2]C(CCN)C[N+](=O)[O-] + [H]", "bond_dissociation_enthalpy_ev": 4.447}
{"bond": "N-H", "radicals_formed": "CC(CC[NH])C[N+](=O)[O-] + [H]", "bond_dissociation_enthalpy_ev": 4.330}
{"bond": "C-H", "radicals_formed": "CC([CH]CN)C[N+](=O)[O-] + [H]", "bond_dissociation_enthalpy_ev": 4.289}
{"bond": "C-H", "radicals_formed": "CC([CH][N+](=O)[O-])CCN + [H]", "bond_dissociation_enthalpy_ev": 4.195}
{"bond": "C-H", "radicals_formed": "C[C](CCN)C[N+](=O)[O-] + [H]", "bond_dissociation_enthalpy_ev": 4.188}
{"bond": "C-H", "radicals_formed": "CC(C[CH]N)C[N+](=O)[O-] + [H]", "bond_dissociation_enthalpy_ev": 3.927}
{"bond": "C-C", "radicals_formed": "C[CH]CCN + [CH2][N+](=O)[O-]", "bond_dissociation_enthalpy_ev": 3.900}
{"bond": "C-C", "radicals_formed": "C[CH]C[N+](=O)[O-] + [CH2]CN", "bond_dissociation_enthalpy_ev": 3.850}
{"bond": "C-C", "radicals_formed": "[CH3] + NCC[CH]C[N+](=O)[O-]", "bond_dissociation_enthalpy_ev": 3.837}
{"bond": "C-N", "radicals_formed": "[CH2]CC(C)C[N+](=O)[O-] + [NH2]", "bond_dissociation_enthalpy_ev": 3.709}
{"bond": "C-C", "radicals_formed": "[CH2]C(C)C[N+](=O)[O-] + [CH2]N", "bond_dissociation_enthalpy_ev": 3.588}
{"bond": "C-N", "radicals_formed": "[CH2]C(C)CCN + O=[N+][O-]", "bond_dissociation_enthalpy_ev": 2.754}

CC(CCO)CC(=O)O

{"bond": "O-H", "radicals_formed": "CC(CCO)CC([O])=O + [H]", "bond_dissociation_enthalpy_ev": 4.727}
{"bond": "C-O", "radicals_formed": "CC(C[C]=O)CCO + [OH]", "bond_dissociation_enthalpy_ev": 4.726}
{"bond": "O-H", "radicals_formed": "CC(CC[O])CC(=O)O + [H]", "bond_dissociation_enthalpy_ev": 4.571}
{"bond": "C-H", "radicals_formed": "[CH2]C(CCO)CC(=O)O + [H]", "bond_dissociation_enthalpy_ev": 4.435}
{"bond": "C-H", "radicals_formed": "CC([CH]CO)CC(=O)O + [H]", "bond_dissociation_enthalpy_ev": 4.229}
{"bond": "C-H", "radicals_formed": "C[C](CCO)CC(=O)O + [H]", "bond_dissociation_enthalpy_ev": 4.096}
{"bond": "C-O", "radicals_formed": "[CH2]CC(C)CC(=O)O + [OH]", "bond_dissociation_enthalpy_ev": 4.080}
{"bond": "C-H", "radicals_formed": "CC([CH]C(=O)O)CCO + [H]", "bond_dissociation_enthalpy_ev": 4.080}
{"bond": "C-C", "radicals_formed": "[CH2]C(C)CCO + O=[C]O", "bond_dissociation_enthalpy_ev": 4.065}
{"bond": "C-H", "radicals_formed": "CC(C[CH]O)CC(=O)O + [H]", "bond_dissociation_enthalpy_ev": 4.046}
{"bond": "C-C", "radicals_formed": "C[CH]CC(=O)O + [CH2]CO", "bond_dissociation_enthalpy_ev": 3.844}
{"bond": "C-C", "radicals_formed": "[CH2]C(C)CC(=O)O + [CH2]O", "bond_dissociation_enthalpy_ev": 3.776}
{"bond": "C-C", "radicals_formed": "[CH3] + O=C(O)C[CH]CCO", "bond_dissociation_enthalpy_ev": 3.759}
{"bond": "C-C", "radicals_formed": "C[CH]CCO + [CH2]C(=O)O", "bond_dissociation_enthalpy_ev": 3.685}

CC(CCO)CC(N)=O

{"bond": "N-H", "radicals_formed": "CC(CCO)CC([NH])=O + [H]", "bond_dissociation_enthalpy_ev": 4.920}
{"bond": "O-H", "radicals_formed": "CC(CC[O])CC(N)=O + [H]", "bond_dissociation_enthalpy_ev": 4.674}
{"bond": "C-H", "radicals_formed": "[CH2]C(CCO)CC(N)=O + [H]", "bond_dissociation_enthalpy_ev": 4.412}
{"bond": "C-N", "radicals_formed": "CC(C[C]=O)CCO + [NH2]", "bond_dissociation_enthalpy_ev": 4.369}
{"bond": "C-H", "radicals_formed": "CC([CH]CO)CC(N)=O + [H]", "bond_dissociation_enthalpy_ev": 4.309}
{"bond": "C-H", "radicals_formed": "C[C](CCO)CC(N)=O + [H]", "bond_dissociation_enthalpy_ev": 4.222}
{"bond": "C-O", "radicals_formed": "[CH2]CC(C)CC(N)=O + [OH]", "bond_dissociation_enthalpy_ev": 4.196}
{"bond": "C-H", "radicals_formed": "CC(C[CH]O)CC(N)=O + [H]", "bond_dissociation_enthalpy_ev": 4.102}
{"bond": "C-H", "radicals_formed": "CC([CH]C(N)=O)CCO + [H]", "bond_dissociation_enthalpy_ev": 4.040}
{"bond": "C-C", "radicals_formed": "C[CH]CC(N)=O + [CH2]CO", "bond_dissociation_enthalpy_ev": 3.954}
{"bond": "C-C", "radicals_formed": "[CH2]C(C)CCO + N[C]=O", "bond_dissociation_enthalpy_ev": 3.935}
{"bond": "C-C", "radicals_formed": "[CH2]C(C)CC(N)=O + [CH2]O", "bond_dissociation_enthalpy_ev": 3.889}
{"bond": "C-C", "radicals_formed": "[CH3] + NC(=O)C[CH]CCO", "bond_dissociation_enthalpy_ev": 3.827}
{"bond": "C-C", "radicals_formed": "C[CH]CCO + [CH2]C(N)=O", "bond_dissociation_enthalpy_ev": 3.814}

CC(CCO)CCO

{"bond": "O-H", "radicals_formed": "CC(CC[O])CCO + [H]", "bond_dissociation_enthalpy_ev": 4.581}
{"bond": "C-H", "radicals_formed": "[CH2]C(CCO)CCO + [H]", "bond_dissociation_enthalpy_ev": 4.391}
{"bond": "C-H", "radicals_formed": "CC([CH]CO)CCO + [H]", "bond_dissociation_enthalpy_ev": 4.224}
{"bond": "C-H", "radicals_formed": "CC(C[CH]O)CCO + [H]", "bond_dissociation_enthalpy_ev": 4.159}
{"bond": "C-O", "radicals_formed": "[CH2]CC(C)CCO + [OH]", "bond_dissociation_enthalpy_ev": 4.091}
{"bond": "C-C", "radicals_formed": "C[CH]CCO + [CH2]CO", "bond_dissociation_enthalpy_ev": 3.804}
{"bond": "C-C", "radicals_formed": "[CH2]C(C)CCO + [CH2]O", "bond_dissociation_enthalpy_ev": 3.748}
{"bond": "C-C", "radicals_formed": "[CH3] + OCC[CH]CCO", "bond_dissociation_enthalpy_ev": 3.699}

CC(CCO)CN(C)C

{"bond": "O-H", "radicals_formed": "CC(CC[O])CN(C)C + [H]", "bond_dissociation_enthalpy_ev": 4.639}
{"bond": "C-H", "radicals_formed": "[CH2]C(CCO)CN(C)C + [H]", "bond_dissociation_enthalpy_ev": 4.412}
{"bond": "C-H", "radicals_formed": "CC([CH]CO)CN(C)C + [H]", "bond_dissociation_enthalpy_ev": 4.406}
{"bond": "C-O", "radicals_formed": "[CH2]CC(C)CN(C)C + [OH]", "bond_dissociation_enthalpy_ev": 4.218}
{"bond": "C-H", "radicals_formed": "[CH2]N(C)CC(C)CCO + [H]", "bond_dissociation_enthalpy_ev": 4.171}
{"bond": "C-H", "radicals_formed": "C[C](CCO)CN(C)C + [H]", "bond_dissociation_enthalpy_ev": 4.133}
{"bond": "C-H", "radicals_formed": "CC([CH]N(C)C)CCO + [H]", "bond_dissociation_enthalpy_ev": 4.065}
{"bond": "C-H", "radicals_formed": "CC(C[CH]O)CN(C)C + [H]", "bond_dissociation_enthalpy_ev": 4.008}
{"bond": "C-C", "radicals_formed": "C[CH]CN(C)C + [CH2]CO", "bond_dissociation_enthalpy_ev": 3.952}
{"bond": "C-C", "radicals_formed": "[CH2]C(C)CN(C)C + [CH2]O", "bond_dissociation_enthalpy_ev": 3.890}
{"bond": "C-C", "radicals_formed": "[CH3] + CN(C)C[CH]CCO", "bond_dissociation_enthalpy_ev": 3.767}
{"bond": "C-N", "radicals_formed": "[CH2]C(C)CCO + C[N]C", "bond_dissociation_enthalpy_ev": 3.593}
{"bond": "C-C", "radicals_formed": "C[CH]CCO + [CH2]N(C)C", "bond_dissociation_enthalpy_ev": 3.592}
{"bond": "C-N", "radicals_formed": "C[N]CC(C)CCO + [CH3]", "bond_dissociation_enthalpy_ev": 3.462}

CC(CCO)C[N+](=O)[O-]

{"bond": "O-H", "radicals_formed": "CC(CC[O])C[N+](=O)[O-] + [H]", "bond_dissociation_enthalpy_ev": 4.565}
{"bond": "C-H", "radicals_formed": "[CH2]C(CCO)C[N+](=O)[O-] + [H]", "bond_dissociation_enthalpy_ev": 4.409}
{"bond": "C-H", "radicals_formed": "CC([CH]CO)C[N+](=O)[O-] + [H]", "bond_dissociation_enthalpy_ev": 4.280}
{"bond": "C-H", "radicals_formed": "CC([CH][N+](=O)[O-])CCO + [H]", "bond_dissociation_enthalpy_ev": 4.197}
{"bond": "C-H", "radicals_formed": "C[C](CCO)C[N+](=O)[O-] + [H]", "bond_dissociation_enthalpy_ev": 4.185}
{"bond": "C-H", "radicals_formed": "CC(C[CH]O)C[N+](=O)[O-] + [H]", "bond_dissociation_enthalpy_ev": 4.108}
{"bond": "C-O", "radicals_formed": "[CH2]CC(C)C[N+](=O)[O-] + [OH]", "bond_dissociation_enthalpy_ev": 4.078}
{"bond": "C-C", "radicals_formed": "C[CH]CCO + [CH2][N+](=O)[O-]", "bond_dissociation_enthalpy_ev": 3.895}
{"bond": "C-C", "radicals_formed": "C[CH]C[N+](=O)[O-] + [CH2]CO", "bond_dissociation_enthalpy_ev": 3.845}
{"bond": "C-C", "radicals_formed": "[CH3] + O=[N+]([O-])C[CH]CCO", "bond_dissociation_enthalpy_ev": 3.812}
{"bond": "C-C", "radicals_formed": "[CH2]C(C)C[N+](=O)[O-] + [CH2]O", "bond_dissociation_enthalpy_ev": 3.771}
{"bond": "C-N", "radicals_formed": "[CH2]C(C)CCO + O=[N+][O-]", "bond_dissociation_enthalpy_ev": 2.729}

CC(CCl)CC#N

{"bond": "C-C", "radicals_formed": "[CH2]C(C)CCl + [C]#N", "bond_dissociation_enthalpy_ev": 5.282}
{"bond": "C-H", "radicals_formed": "[CH2]C(CCl)CC#N + [H]", "bond_dissociation_enthalpy_ev": 4.437}
{"bond": "C-H", "radicals_formed": "CC([CH]Cl)CC#N + [H]", "bond_dissociation_enthalpy_ev": 4.265}
{"bond": "C-H", "radicals_formed": "C[C](CCl)CC#N + [H]", "bond_dissociation_enthalpy_ev": 4.212}
{"bond": "C-H", "radicals_formed": "CC([CH]C#N)CCl + [H]", "bond_dissociation_enthalpy_ev": 4.081}
{"bond": "C-C", "radicals_formed": "[CH3] + N#CC[CH]CCl", "bond_dissociation_enthalpy_ev": 3.909}
{"bond": "C-C", "radicals_formed": "C[CH]CC#N + [CH2]Cl", "bond_dissociation_enthalpy_ev": 3.861}
{"bond": "C-Cl", "radicals_formed": "[CH2]C(C)CC#N + [Cl]", "bond_dissociation_enthalpy_ev": 3.706}
{"bond": "C-C", "radicals_formed": "C[CH]CCl + [CH2]C#N", "bond_dissociation_enthalpy_ev": 3.529}

CC(CCl)CC(N)=O

{"bond": "N-H", "radicals_formed": "CC(CCl)CC([NH])=O + [H]", "bond_dissociation_enthalpy_ev": 4.879}
{"bond": "C-H", "radicals_formed": "[CH2]C(CCl)CC(N)=O + [H]", "bond_dissociation_enthalpy_ev": 4.433}
{"bond": "C-N", "radicals_formed": "CC(CCl)C[C]=O + [NH2]", "bond_dissociation_enthalpy_ev": 4.313}
{"bond": "C-H", "radicals_formed": "CC([CH]Cl)CC(N)=O + [H]", "bond_dissociation_enthalpy_ev": 4.273}
{"bond": "C-H", "radicals_formed": "CC([CH]C(N)=O)CCl + [H]", "bond_dissociation_enthalpy_ev": 4.164}
{"bond": "C-H", "radicals_formed": "C[C](CCl)CC(N)=O + [H]", "bond_dissociation_enthalpy_ev": 4.134}
{"bond": "C-C", "radicals_formed": "[CH2]C(C)CCl + N[C]=O", "bond_dissociation_enthalpy_ev": 3.847}
{"bond": "C-C", "radicals_formed": "C[CH]CC(N)=O + [CH2]Cl", "bond_dissociation_enthalpy_ev": 3.846}
{"bond": "C-C", "radicals_formed": "[CH3] + NC(=O)C[CH]CCl", "bond_dissociation_enthalpy_ev": 3.831}
{"bond": "C-Cl", "radicals_formed": "[CH2]C(C)CC(N)=O + [Cl]", "bond_dissociation_enthalpy_ev": 3.752}
{"bond": "C-C", "radicals_formed": "C[CH]CCl + [CH2]C(N)=O", "bond_dissociation_enthalpy_ev": 3.690}